# Conformers (computed, gas phase, atoms numbered as in the SMILES, hydrogens last, from a machine-learned potential, ±0.004 eV)

## CC(C)(C)[C@@H]1CC[C@@H]2CNCCC[C@@H]2N1

conformer: shape | relative energy (eV)
- 1: C1-C2-C5-C6 -58°; C2 on C5 equatorial; C9 on C8 axial; C13 on C14 equatorial | 0.000
- 2: C1-C2-C5-C6 59°; C2 on C5 equatorial; C9 on C8 axial; C13 on C14 equatorial | 0.042
- 3: C1-C2-C5-C6 -171° | 0.116
- 4: C1-C2-C5-C6 71° | 0.134
- 5: C1-C2-C5-C6 -50° | 0.153

## CC(C)(C)[C@@H]1CC[C@@H]2CNCCC[C@H]2N1

conformer: shape; relative energy (eV)
- 1: C1-C2-C5-C6 72°; 0.000
- 2: C1-C2-C5-C6 54°; 0.012
- 3: C1-C2-C5-C6 -180°; 0.050
- 4: C1-C2-C5-C6 -64°; 0.084

## CC(C)(C)[C@@H]1CC[C@H]2CNCCC[C@@H]2N1

conformer: shape | relative energy (eV)
- 1: C1-C2-C5-C6 61°; C2 on C5 equatorial; C9 on C8 equatorial; C13 on C14 equatorial | 0.000
- 2: C1-C2-C5-C6 -180°; C2 on C5 equatorial; C9 on C8 equatorial; C13 on C14 equatorial | 0.049
- 3: C1-C2-C5-C6 60°; C2 on C5 equatorial; C9 on C8 equatorial; C13 on C14 equatorial | 0.094
- 4: C1-C2-C5-C6 -171°; C2 on C5 equatorial; C9 on C8 equatorial; C13 on C14 equatorial | 0.123
- 5: C1-C2-C5-C6 -170°; C2 on C5 equatorial; C9 on C8 equatorial; C13 on C14 equatorial | 0.187

## CC(C)(C)[C@@H]1CC[C@H]2CNCCC[C@H]2N1

- 1: C1-C2-C5-C6 -50° | 0.000
- 2: C1-C2-C5-C6 -179°; C2 on C5 equatorial; C9 on C8 equatorial; C13 on C14 axial | 0.012
- 3: C1-C2-C5-C6 69° | 0.132
- 4: C1-C2-C5-C6 -64°; C2 on C5 equatorial; C9 on C8 equatorial; C13 on C14 axial | 0.133
- 5: C1-C2-C5-C6 58°; C2 on C5 equatorial; C9 on C8 equatorial; C13 on C14 axial | 0.155

## CS(=O)(=O)c1ccc(C=O)s1

- 1: C1-S2-C5-C6 -99°; C7-C8-C9-O10 179° | 0.000
- 2: C1-S2-C5-C6 91°; C7-C8-C9-O10 -2° | 0.042
- 3: C1-S2-C5-C6 -1°; C7-C8-C9-O10 -180° | 0.172
- 4: C1-S2-C5-C6 0°; C7-C8-C9-O10 0° | 0.207

## O=[N+]([O-])[C@@H]1C[C@@H]2NCN(B(O)O)[C@@H]2C1

- 1: O1-N2-C4-C5 52°; C8-N9-B10-O11 -1°; N9-B10-O11-H22 3°; N9-B10-O12-H23 -180° | 0.000
- 2: O1-N2-C4-C5 -129°; C8-N9-B10-O11 179°; N9-B10-O11-H22 180°; N9-B10-O12-H23 -179° | 0.046
- 3: O1-N2-C4-C5 -126°; C8-N9-B10-O11 -1°; N9-B10-O11-H22 -178°; N9-B10-O12-H23 -179° | 0.125